# Geometry (calculated, isolated molecules, Å, at the energy minimum)

## O=[N+]([O-])c1ccnn1C[C@@H]1N[C@H]2CCCO[C@@H]2CCS1, C12H18N4O3S

38
O=[N+]([O-])c1ccnn1C[C@@H]1N[C@H]2CCCO[C@@H]2CCS1 C12H18N4O3S
O 2.7133 1.1600 2.0078
H 3.4330 -0.7645 0.6430
H 2.7545 -3.1920 0.9781
H 2.8249 3.0428 2.7019
C 2.0437 -2.3666 0.9553
N -1.6696 -0.2459 -2.0848
N -1.8354 1.0612 -1.8427
H 1.3454 0.6301 -0.2700
H 1.2485 -0.1447 2.6565
H -0.1710 -1.5127 -2.7854
O -2.0556 -2.9440 -2.6317
H 1.2004 -2.6347 1.5889
H 1.5126 2.0815 3.4079
C -3.8549 0.1316 -2.2597
C 2.7328 -1.0898 1.4141
C 2.0466 2.3165 2.4774
C -0.3274 -0.8040 -1.9778
H -0.5370 1.5129 1.9466
H -4.9060 -0.0166 -2.4195
H 0.3466 0.0398 -2.0935
N -0.1743 -0.6209 0.5341
H 1.6334 3.1481 0.5545
H 0.5503 3.7139 1.8251
N -3.0451 -2.2205 -2.6344
H -0.5767 2.0496 0.2649
C -2.8704 -0.8291 -2.3308
C -3.1466 1.2949 -1.9494
H -1.1159 -0.2677 0.6422
H 3.3203 -1.3046 2.3094
C 1.8266 0.0810 1.7474
S 1.4947 -2.3244 -0.7675
H -0.8875 -2.2417 -0.4933
O -4.1859 -2.5845 -2.8725
C 0.0861 1.7400 1.0733
H -3.5194 2.2931 -1.8026
C 1.0739 2.8378 1.4390
C -0.1134 -1.4838 -0.6189
C 0.8045 0.4579 0.6673

Rotational constants (GHz): 0.555, 0.205, 0.158

## O=[N+]([O-])c1ccnn1C[C@@H]1N[C@H]2CCCO[C@H]2CCS1, C12H18N4O3S

38
O=[N+]([O-])c1ccnn1C[C@@H]1N[C@H]2CCCO[C@H]2CCS1 C12H18N4O3S
H -1.3902 -0.3612 0.1626
H 3.5628 -3.2682 -1.1745
C -1.8353 1.7220 0.0135
H -0.1514 0.5351 -4.0403
C 2.6680 -2.6495 -1.1889
N -3.5503 0.4631 2.3218
H 0.4844 1.4990 -2.7110
H 0.4980 1.3607 0.6323
C -2.4776 1.4040 2.4827
H 2.6452 -2.4682 0.9407
H 1.9365 -0.4915 -3.6376
N -1.7741 1.9454 1.4568
C 0.7879 -1.7064 0.1582
H 2.6055 0.5922 -1.6300
H 0.3177 -1.6778 1.1434
C 2.0835 -0.3620 -1.5396
H -2.3475 1.6740 4.6557
H 0.7775 -1.5308 -2.8278
C 1.3349 -0.3294 -0.2014
O -3.7818 0.0310 1.1985
C 0.1481 0.5033 -2.9925
C -1.9890 1.9026 3.6700
O -4.1534 0.1518 3.3365
N -0.8298 2.7695 1.9329
O 3.1226 -1.3374 -1.4858
H -1.4198 2.6165 -0.4437
H -0.2965 3.3489 3.8652
H -2.8695 1.5954 -0.2805
C -0.9552 2.7488 3.2628
N 0.3773 0.7783 -0.1843
H 1.5758 -3.7212 0.3133
H 2.1000 -0.0842 0.5402
H 2.0170 -3.0218 -1.9871
H 0.0227 -2.0107 -0.5608
S -1.4065 0.1263 -2.1502
C 1.9401 -2.7071 0.1416
C 1.2389 -0.5437 -2.7983
C -1.0165 0.5035 -0.3943

Rotational constants (GHz): 0.553, 0.186, 0.176

## CC(=O)NCC(=N)[C@@H]1CO1, C6H10N2O2

20
CC(=O)NCC(=N)[C@@H]1CO1 C6H10N2O2
O 0.4919 1.4625 2.5208
N 0.2465 -0.4237 -1.4251
N 0.5615 2.5901 -0.0648
H -0.6065 1.4095 -1.9222
H 0.3574 -3.6113 -1.7270
H 0.9143 2.9229 0.8357
H -1.4090 0.8412 3.2437
C -0.1422 0.7947 1.4351
C -0.5687 0.7249 -1.0793
H 1.5168 -3.0587 -0.5264
H -0.0771 -0.2862 1.4460
C 0.9325 -2.7526 -1.3921
H 1.6081 -2.4340 -2.1826
H -1.3924 2.4043 2.2648
C -0.0282 -1.6725 -0.9640
C -0.9361 1.4471 2.4830
C -0.0035 1.4642 0.1068
H -1.5677 0.3514 -0.8586
O -0.9830 -1.9016 -0.2398
H 1.0856 -0.2722 -1.9540

Rotational constants (GHz): 2.345, 0.795, 0.686

## NCC(=O)/C=C/CC(F)(F)F, C6H8F3NO

19
NCC(=O)/C=C/CC(F)(F)F C6H8F3NO
H 0.3115 1.3838 -1.6380
C 1.1654 -2.8402 0.3513
N -0.5519 3.2754 -1.5611
H 1.1373 -0.0343 0.0732
O -2.3741 1.7356 -0.1420
H -1.0109 3.8774 -0.8895
C -1.2378 1.3066 -0.1697
F 1.4547 -3.9635 1.0147
H 1.3303 -1.6425 2.0635
F 2.2969 -2.4149 -0.2271
H -1.7617 -0.4398 1.0049
C 0.2995 -0.5145 0.5638
C 0.5914 -1.7964 1.2763
C -0.1336 2.0577 -0.9034
H -0.3093 -2.2107 1.7244
F 0.3161 -3.1606 -0.6285
C -0.9171 0.0349 0.5194
H -1.2638 3.0584 -2.2467
H 0.6571 2.2876 -0.1856

Rotational constants (GHz): 2.607, 0.410, 0.386

## NCC(=O)/C=C\CC(F)(F)F, C6H8F3NO

19
NCC(=O)/C=C\CC(F)(F)F C6H8F3NO
H 1.8942 -0.7700 -0.6987
C 1.7127 1.8779 -0.9681
N 1.4407 3.2958 -0.9723
C -2.0170 -2.3795 1.0113
H -1.8751 -0.5073 0.0387
H 1.8516 1.5250 -1.9938
O -0.3594 1.4767 0.1560
C 0.0862 -1.3790 0.1519
C -1.2742 -1.1065 0.7198
H -1.2046 -0.5384 1.6466
F -3.2307 -2.1308 1.5092
C 0.6548 1.0008 -0.3187
H 0.5495 3.4659 -1.4201
H 0.3982 -2.4155 0.1125
H 1.3248 3.6198 -0.0208
C 0.9374 -0.4517 -0.3047
F -2.1823 -3.1250 -0.0905
H 2.6618 1.6849 -0.4611
F -1.3685 -3.1431 1.9027

Rotational constants (GHz): 3.042, 0.411, 0.389

## Oc1cc(-c2ccccc2)ccn1, C11H9NO

22
Oc1cc(-c2ccccc2)ccn1 C11H9NO
H -0.4265 3.7145 1.5387
H 1.2275 0.5811 -1.8090
H 1.8692 4.0231 -1.9828
C 0.4802 -3.0233 -0.1027
C 1.0915 2.5941 -1.0810
H -0.9515 1.3154 1.8305
C 0.0953 0.7295 0.0283
C -0.7590 -3.4471 0.3647
O 1.8217 3.0692 -2.1114
N 0.6491 3.4704 -0.1968
H -2.6861 -2.8279 1.0796
H -0.9764 -4.5022 0.4487
C -0.0790 2.9850 0.8197
H 1.7296 -1.3425 -0.5602
C -0.3803 1.6468 0.9763
C -1.7176 -2.5061 0.7240
C 0.7578 -1.6667 -0.2140
C -1.4376 -1.1495 0.6194
H 1.2335 -3.7489 -0.3748
C 0.8496 1.2213 -1.0261
H -2.1934 -0.4221 0.8824
C -0.1978 -0.7140 0.1464

Rotational constants (GHz): 2.190, 0.449, 0.385